Computed bond dissociation enthalpies (gas phase, 298.15 K, ±2 kJ/mol)

N#CC1CCC(=O)CC1

bond: radicals formed, bond dissociation enthalpy (kJ/mol)
C-C: [C]#N + O=C1CC[CH]CC1, 501.4
C-H: N#C[C]1CCC(=O)CC1 + hydrogen atom ([H]), 383.0
C-H: N#CC1[CH]CC(=O)CC1 + hydrogen atom ([H]), 418.6
C-H: N#CC1C[CH]C(=O)CC1 + hydrogen atom ([H]), 386.8

NC1CC(F)CCC1=O

C-N: amino radical ([NH2]) + O=C1[CH]CC(F)CC1, 333.1
C-F: NC1C[CH]CCC1=O + fluorine atom ([F]), 480.8
N-H: [NH]C1CC(F)CCC1=O + hydrogen atom ([H]), 421.2
C-H: N[C]1CC(F)CCC1=O + hydrogen atom ([H]), 314.4
C-H: NC1[CH]C(F)CCC1=O + hydrogen atom ([H]), 419.0
C-H: NC1C[C](F)CCC1=O + hydrogen atom ([H]), 417.6
C-H: NC1CC(F)[CH]CC1=O + hydrogen atom ([H]), 418.3
C-H: NC1CC(F)C[CH]C1=O + hydrogen atom ([H]), 393.2

NC1CC(O)CCC1=O

C-N: amino radical ([NH2]) + O=C1[CH]CC(O)CC1, 334.2
C-O: NC1C[CH]CCC1=O + hydroxyl radical ([OH]), 401.3
N-H: [NH]C1CC(O)CCC1=O + hydrogen atom ([H]), 420.4
C-H: N[C]1CC(O)CCC1=O + hydrogen atom ([H]), 313.3
C-H: NC1[CH]C(O)CCC1=O + hydrogen atom ([H]), 416.5
C-H: NC1C[C](O)CCC1=O + hydrogen atom ([H]), 396.6
O-H: NC1CC([O])CCC1=O + hydrogen atom ([H]), 445.3
C-H: NC1CC(O)[CH]CC1=O + hydrogen atom ([H]), 420.0
C-H: NC1CC(O)C[CH]C1=O + hydrogen atom ([H]), 380.0

NC1CCC(=O)C(F)C1

C-N: amino radical ([NH2]) + O=C1CC[CH]CC1F, 363.3
C-F: NC1C[CH]C(=O)CC1 + fluorine atom ([F]), 430.2
N-H: [NH]C1CCC(=O)C(F)C1 + hydrogen atom ([H]), 423.1
C-H: N[C]1CCC(=O)C(F)C1 + hydrogen atom ([H]), 382.5
C-H: NC1[CH]CC(=O)C(F)C1 + hydrogen atom ([H]), 417.2
C-H: NC1C[CH]C(=O)C(F)C1 + hydrogen atom ([H]), 385.5
C-H: NC1CCC(=O)[C](F)C1 + hydrogen atom ([H]), 369.6
C-H: NC1[CH]C(F)C(=O)CC1 + hydrogen atom ([H]), 419.4

NC1CCC(=O)C(O)C1

C-N: amino radical ([NH2]) + O=C1CC[CH]CC1O, 362.5
C-O: NC1C[CH]C(=O)CC1 + hydroxyl radical ([OH]), 375.8
N-H: [NH]C1CCC(=O)C(O)C1 + hydrogen atom ([H]), 421.5
C-H: N[C]1CCC(=O)C(O)C1 + hydrogen atom ([H]), 381.8
C-H: NC1[CH]CC(=O)C(O)C1 + hydrogen atom ([H]), 418.5
C-H: NC1C[CH]C(=O)C(O)C1 + hydrogen atom ([H]), 388.3
C-H: NC1CCC(=O)[C](O)C1 + hydrogen atom ([H]), 328.1
O-H: NC1CCC(=O)C([O])C1 + hydrogen atom ([H]), 453.1
C-H: NC1[CH]C(O)C(=O)CC1 + hydrogen atom ([H]), 420.0

NC1CCC(=O)C(S)C1

C-N: amino radical ([NH2]) + O=C1CC[CH]CC1S, 364.0
C-S: NC1C[CH]C(=O)CC1 + sulfanyl radical ([SH]), 276.7
N-H: [NH]C1CCC(=O)C(S)C1 + hydrogen atom ([H]), 422.8
C-H: N[C]1CCC(=O)C(S)C1 + hydrogen atom ([H]), 383.4
C-H: NC1[CH]CC(=O)C(S)C1 + hydrogen atom ([H]), 417.7
C-H: NC1C[CH]C(=O)C(S)C1 + hydrogen atom ([H]), 385.4
C-H: NC1CCC(=O)[C](S)C1 + hydrogen atom ([H]), 335.6
S-H: NC1CCC(=O)C([S])C1 + hydrogen atom ([H]), 360.6
C-H: NC1[CH]C(S)C(=O)CC1 + hydrogen atom ([H]), 412.6

NC1CCC(=O)CC1

C-N: amino radical ([NH2]) + O=C1CC[CH]CC1, 363.4
N-H: [NH]C1CCC(=O)CC1 + hydrogen atom ([H]), 422.6
C-H: N[C]1CCC(=O)CC1 + hydrogen atom ([H]), 382.2
C-H: NC1[CH]CC(=O)CC1 + hydrogen atom ([H]), 416.0
C-H: NC1C[CH]C(=O)CC1 + hydrogen atom ([H]), 382.5

NC1CCCCC1=O

C-N: amino radical ([NH2]) + O=C1[CH]CCCC1, 331.3
N-H: [NH]C1CCCCC1=O + hydrogen atom ([H]), 421.5
C-H: N[C]1CCCCC1=O + hydrogen atom ([H]), 313.1
C-H: NC1[CH]CCCC1=O + hydrogen atom ([H]), 414.5
C-H: NC1C[CH]CCC1=O + hydrogen atom ([H]), 415.3
C-H: NC1CC[CH]CC1=O + hydrogen atom ([H]), 413.5
C-H: NC1CCC[CH]C1=O + hydrogen atom ([H]), 385.4